# Acidities, computed (isolated molecules, 298.15 K, ±0.018 eV)

## CS(=O)CCCO

{"ion_formed": "CS(=O)CCC[O-]", "atom": "O", "deprotonation_enthalpy_ev": 15.805}
{"ion_formed": "[CH2-]S(=O)CCCO", "atom": "C", "deprotonation_enthalpy_ev": 15.933}
{"ion_formed": "CS(=O)[CH-]CCO", "atom": "C", "deprotonation_enthalpy_ev": 15.941}

## CS(=O)CCF

{"ion_formed": "CS(=O)[CH-]CF", "atom": "C", "deprotonation_enthalpy_ev": 15.771}
{"ion_formed": "[CH2-]S(=O)CCF", "atom": "C", "deprotonation_enthalpy_ev": 16.020}

## CS(=O)CCO

{"ion_formed": "CS(=O)CC[O-]", "atom": "O", "deprotonation_enthalpy_ev": 15.820}
{"ion_formed": "[CH2-]S(=O)CCO", "atom": "C", "deprotonation_enthalpy_ev": 15.870}
{"ion_formed": "CS(=O)[CH-]CO", "atom": "C", "deprotonation_enthalpy_ev": 15.943}

## CS(=O)CCS

{"ion_formed": "CS(=O)CC[S-]", "atom": "S", "deprotonation_enthalpy_ev": 14.846}
{"ion_formed": "CS(=O)[CH-]CS", "atom": "C", "deprotonation_enthalpy_ev": 15.882}
{"ion_formed": "[CH2-]S(=O)CCS", "atom": "C", "deprotonation_enthalpy_ev": 16.048}